Bond strengths (calculated, isolated molecules, 298.15 K, ±0.02 eV)

**COS(=O)(=O)c1cccc(C2CCC2)c1**

bond	radicals formed	bond dissociation enthalpy (eV)
C-H	COS(=O)(=O)c1[c]ccc(C2CCC2)c1 + [H] (hydrogen atom)	4.995
C-H	COS(=O)(=O)c1[c]c(C2CCC2)ccc1 + [H] (hydrogen atom)	4.943
C-H	COS(=O)(=O)c1c[c]cc(C2CCC2)c1 + [H] (hydrogen atom)	4.905
C-H	COS(=O)(=O)c1cc[c]c(C2CCC2)c1 + [H] (hydrogen atom)	4.898
C-C	COS(=O)(=O)c1c[c]ccc1 + [CH]1CCC1	4.559
C-H	[CH2]OS(=O)(=O)c1cccc(C2CCC2)c1 + [H] (hydrogen atom)	4.358
C-H	COS(=O)(=O)c1cccc(C2[CH]CC2)c1 + [H] (hydrogen atom)	4.355
C-H	COS(=O)(=O)c1cccc(C2C[CH]C2)c1 + [H] (hydrogen atom)	4.351
C-S	CO[S](=O)=O + [c]1cccc(C2CCC2)c1	3.872
C-O	[CH3] (methyl radical) + [O]S(=O)(=O)c1cccc(C2CCC2)c1	3.759
C-H	COS(=O)(=O)c1cccc([C]2CCC2)c1 + [H] (hydrogen atom)	3.745
O-S	C[O] (methoxy radical) + O=[S](=O)c1cccc(C2CCC2)c1	3.481

**CC(=S)OCS(C)(=O)=O**

bond	radicals formed	bond dissociation enthalpy (eV)
C-H	[CH2]S(=O)(=O)COC(C)=S + [H] (hydrogen atom)	4.511
C-H	CC(=S)O[CH]S(C)(=O)=O + [H] (hydrogen atom)	4.276
C-O	C[C]=S + CS(=O)(=O)C[O]	4.075
C-C	[CH3] (methyl radical) + CS(=O)(=O)CO[C]=S	3.999
C-H	[CH2]C(=S)OCS(C)(=O)=O + [H] (hydrogen atom)	3.956
C-S	CC(=S)OC[S](=O)=O + [CH3] (methyl radical)	3.056
C-S	[CH2]OC(C)=S + C[S](=O)=O	2.854
C-O	CC([O])=S + [CH2]S(C)(=O)=O	2.668

**CC(=O)Nc1ccc(O)cc1S**

bond	radicals formed	bond dissociation enthalpy (eV)
C-H	CC(=O)Nc1ccc(O)[c]c1S + [H] (hydrogen atom)	4.937
C-H	CC(=O)Nc1[c]cc(O)cc1S + [H] (hydrogen atom)	4.906
C-H	CC(=O)Nc1c[c]c(O)cc1S + [H] (hydrogen atom)	4.903
C-N	CC([NH])=O + Oc1cc[c]c(S)c1	4.815
C-O	CC(=O)Nc1cc[c]cc1S + [OH] (hydroxyl radical)	4.809
C-H	[CH2]C(=O)Nc1ccc(O)cc1S + [H] (hydrogen atom)	4.242
N-H	CC(=O)[N]c1ccc(O)cc1S + [H] (hydrogen atom)	4.018
C-S	CC(=O)Nc1[c]cc(O)cc1 + [SH] (sulfanyl radical)	3.862
C-C	[CH3] (methyl radical) + O=[C]Nc1ccc(O)cc1S	3.827
O-H	CC(=O)Nc1ccc([O])cc1S + [H] (hydrogen atom)	3.641
C-N	C[C]=O (acetyl radical) + [NH]c1ccc(O)cc1S	3.355
S-H	CC(=O)Nc1ccc(O)cc1[S] + [H] (hydrogen atom)	3.271

**CC(=O)OC(CCCO)C1CC1**

bond	radicals formed	bond dissociation enthalpy (eV)
C-H	CC(=O)OC(CCCO)C1[CH]C1 + [H] (hydrogen atom)	4.730
C-H	CC(=O)OC(CCCO)[C]1CC1 + [H] (hydrogen atom)	4.662
O-H	CC(=O)OC(CCC[O])C1CC1 + [H] (hydrogen atom)	4.629
C-H	CC(=O)O[C](CCCO)C1CC1 + [H] (hydrogen atom)	4.347
C-O	C[C]=O (acetyl radical) + [O]C(CCCO)C1CC1	4.346
C-H	CC(=O)OC(C[CH]CO)C1CC1 + [H] (hydrogen atom)	4.333
C-H	CC(=O)OC([CH]CCO)C1CC1 + [H] (hydrogen atom)	4.296
C-C	CC(=O)O[CH]CCCO + [CH]1CC1	4.290
C-H	[CH2]C(=O)OC(CCCO)C1CC1 + [H] (hydrogen atom)	4.242
C-H	CC(=O)OC(CC[CH]O)C1CC1 + [H] (hydrogen atom)	4.165
C-O	[CH2]CCC(OC(C)=O)C1CC1 + [OH] (hydroxyl radical)	4.121
C-C	[CH3] (methyl radical) + O=[C]OC(CCCO)C1CC1	4.092
C-C	[CH2]C(OC(C)=O)C1CC1 + [CH2]CO	3.979
C-O	CC([O])=O + OCCC[CH]C1CC1	3.908
C-C	CC(=O)O[CH]C1CC1 + [CH2]CCO	3.858
C-C	[CH2]CC(OC(C)=O)C1CC1 + [CH2]O	3.808